## Electron affinities of radicals (computed, isolated molecules, 298.15 K, ±0.5 kcal/mol)

| radical | anion | electron affinity (kcal/mol) |
| --- | --- | --- |
| O=C([CH][SiH3])CCl | O=C([CH-][SiH3])CCl | 62.9 |
| O=C([CH]Cl)C[SiH3] | O=C([CH-]Cl)C[SiH3] | 49.0 |
| O=C([CH][SiH3])[N+](=O)[O-] | O=C([CH-][SiH3])[N+](=O)[O-] | 79.3 |
| O=C([CH]c1ccccc1)CC1CC1 | O=C([CH-]c1ccccc1)CC1CC1 | 49.5 |
| O=C([CH]C1CC1)Cc1ccccc1 | O=C([CH-]C1CC1)Cc1ccccc1 | 41.8 |
| O=C([CH]c1ccccc1)Oc1ccccc1 | O=C([CH-]c1ccccc1)Oc1ccccc1 | 56.6 |
| O=C([CH]c1cccs1)C(F)F | O=C([CH-]c1cccs1)C(F)F | 56.3 |
| O=C(Cc1cccs1)[C](F)F | O=C(Cc1cccs1)[C-](F)F | 46.5 |
| O=C([CH]c1cccs1)c1ccccc1 | O=C([CH-]c1cccs1)c1ccccc1 | 50.6 |
| O=C([CH]c1ccncc1)Oc1ccccc1 | O=C([CH-]c1ccncc1)Oc1ccccc1 | 62.3 |
| O=C(Cl)[CH]C1CC1 | O=C(Cl)[CH-]C1CC1 | 53.2 |